Computed isomers (gas phase, 298.15 K, ±0.3 kcal/mol)

C14H24N2OSSi:

isomer: relative enthalpy (kcal/mol)
C[Si](C)(C)c1ccc(CN[C@@H]2CC[C@@H]3SCO[C@@H]32)[nH]1: 0.7
C[Si](C)(C)c1ccc(CN[C@@H]2CC[C@H]3SCO[C@@H]23)[nH]1: 0.0
C[Si](C)(C)c1ccc(CN[C@@H]2CC[C@H]3SCO[C@H]23)[nH]1: 11.0
C[Si](C)(C)c1ccc(CN[C@@H]2CC[C@@H]3SCO[C@H]32)[nH]1: 9.1

C17H24N2O3:

COC(=O)n1cncc1C(=O)[C@@H]1CCC[C@H]2CCCCC[C@@H]21: 1.4
COC(=O)n1cncc1C(=O)[C@@H]1CCC[C@H]2CCCCC[C@H]21: 3.3
COC(=O)n1cncc1C(=O)[C@@H]1CCC[C@@H]2CCCCC[C@@H]21: 2.7
COC(=O)n1cncc1C(=O)[C@@H]1CCC[C@@H]2CCCCC[C@H]21: 0.0

C4H7NO3S:

CC(=O)O/N=C\[S@@](C)=O: 81.6
NC(=O)CSCC(=O)O: 0.0
CC(=O)/N=C\S(C)(=O)=O: 47.1
O=[N+]([O-])[C@@]1(CCO)CS1: 103.2
CC(=O)CSC[N+](=O)[O-]: 89.8
O=C[C@@H]1SC[C@@]1(O)NO: 77.8

C17H32OSi:

CO[C@@]1([Si](C)(C)C)CC[C@@H]2CC[C@@H]3CCCCC[C@@]321: 10.8
CO[C@@]1([Si](C)(C)C)CC[C@@H]2CC[C@@H]3CCCCC[C@]321: 6.3
CO[C@@]1([Si](C)(C)C)CC[C@@H]2CC[C@H]3CCCCC[C@@]321: 23.3
CO[C@@]1([Si](C)(C)C)CC[C@@H]2CC[C@H]3CCCCC[C@]321: 0.0